**Calculated geometry (isolated molecules, Å, at the energy minimum)**

COc1c[nH]c(CC=O)n1, C6H8N2O2:

Rotational constants (GHz): 4.224, 0.717, 0.618

18
COc1c[nH]c(CC=O)n1 C6H8N2O2
C 0.139 -1.535 2.860
H -1.105 1.778 -3.813
N 1.346 0.030 0.647
O 0.219 1.366 -2.364
H -1.387 0.215 -3.002
C -1.107 1.258 -2.862
O 1.311 -1.304 3.050
H 1.967 -0.209 1.401
H -1.818 1.721 -2.179
C -0.658 -1.107 1.664
N -0.547 0.113 -0.488
H -0.437 -2.108 3.605
C 1.622 0.743 -0.501
C 0.428 0.771 -1.174
C 0.046 -0.324 0.611
H 2.590 1.145 -0.726
H -1.092 -2.013 1.230
H -1.516 -0.541 2.040

CCO[C@](NN)(NCOC)n1nnnc1Cl, C6H14ClN7O2:

Rotational constants (GHz): 0.691, 0.356, 0.301

30
CCO[C@](NN)(NCOC)n1nnnc1Cl C6H14ClN7O2
C 0.070 -0.579 -0.027
C -1.935 2.568 -2.219
N -1.238 -2.139 1.408
H 0.547 -0.253 -1.958
N -1.079 -3.316 1.910
N -1.049 -1.436 -2.002
H -1.819 -0.817 -1.772
H -1.246 -2.376 -1.691
H 1.319 -0.339 2.249
N -0.997 0.279 0.400
O 1.302 -0.003 0.206
Cl 2.300 -2.972 0.289
C 1.548 0.459 1.539
H -0.961 3.029 -2.411
O -1.789 1.338 -1.540
H -2.424 2.359 -3.164
H 3.243 1.214 2.601
N 0.153 -3.806 1.622
H -1.774 2.176 0.337
N -0.093 -1.823 0.771
C -1.161 1.513 -0.280
H -0.177 1.974 -0.423
N 0.154 -1.004 -1.408
C 3.004 0.844 1.605
H -2.547 3.267 -1.641
H 3.638 -0.013 1.390
H -1.846 -0.202 0.652
H 0.897 1.303 1.763
C 0.738 -2.873 0.909
H 3.224 1.628 0.883

COC(=O)[C@H](O)[C@H](O)CCc1ccccc1, C12H16O4:

Rotational constants (GHz): 0.763, 0.361, 0.289

32
COC(=O)[C@H](O)[C@H](O)CCc1ccccc1 C12H16O4
C 0.881 0.036 -1.454
H 0.501 -0.830 -0.913
C 2.209 -0.124 2.522
H 3.266 1.855 -1.363
H -2.796 -0.312 2.987
C 0.088 1.276 -1.067
H -2.826 -3.237 -0.139
H 1.238 0.404 -3.310
O 0.732 -0.262 -2.831
H -1.623 0.779 -2.271
H 2.851 -0.791 -1.353
C -1.961 0.045 -0.290
C -2.858 -1.890 1.531
H 0.430 2.115 -1.676
C 2.593 0.513 0.312
C -2.625 -0.585 1.954
C -1.420 1.077 -1.243
C -2.646 -2.226 0.199
H 1.632 0.770 2.742
H 0.291 1.532 -0.023
H -3.206 -2.635 2.232
C -2.180 0.372 1.049
C 2.375 0.170 -1.142
C -2.201 -1.264 -0.704
H 1.790 -0.985 3.030
O 2.121 -0.429 1.122
H -1.924 2.030 -1.072
H 3.245 0.033 2.808
H -2.005 1.387 1.383
H -2.032 -1.531 -1.740
O 3.108 1.543 0.677
O 2.951 1.163 -1.957